**Calculated enthalpies of homolysis (isolated molecules, 298.15 K, from a machine-learned potential, ±1.9 kJ/mol)**

Fc1ncccc1S

bond: radicals formed, enthalpy of homolysis (kJ/mol)
C-F: [F] + Sc1[c]nccc1, 527
C-S: Fc1[c]cccn1 + [SH], 374
C-H: Fc1n[c]ccc1S + [H], 459
C-H: Fc1nc[c]cc1S + [H], 479
C-H: Fc1ncc[c]c1S + [H], 475
S-H: Fc1ncccc1[S] + [H], 345

O=C1CCC1CF

C-C: O=C1[CH]CC1 + [CH2]F, 356
C-F: [CH2]C1CCC1=O + [F], 466
C-H: O=C1[CH]CC1CF + [H], 391
C-H: O=C1C[CH]C1CF + [H], 425
C-H: O=C1CC[C]1CF + [H], 386
C-H: O=C1CCC1[CH]F + [H], 413

CN(C)C1CCCC1F

C-N: [CH3] + C[N]C1CCCC1F, 320
C-N: C[N]C + FC1[CH]CCC1, 317
C-F: CN(C)C1[CH]CCC1 + [F], 469
C-H: [CH2]N(C)C1CCCC1F + [H], 384
C-H: CN(C)[C]1CCCC1F + [H], 364
C-H: CN(C)C1[CH]CCC1F + [H], 405
C-H: CN(C)C1C[CH]CC1F + [H], 403
C-H: CN(C)C1CC[CH]C1F + [H], 403
C-H: CN(C)C1CCC[C]1F + [H], 408

N#CC1CCCC(N)O1

C-C: [C]#N + NC1CCC[CH]O1, 481
C-N: N#CC1CCC[CH]O1 + [NH2], 385
C-H: N#C[C]1CCCC(N)O1 + [H], 368
C-H: N#CC1[CH]CCC(N)O1 + [H], 424
C-H: N#CC1C[CH]CC(N)O1 + [H], 416
C-H: N#CC1CC[CH]C(N)O1 + [H], 422
C-H: N#CC1CCC[C](N)O1 + [H], 397
N-H: N#CC1CCCC([NH])O1 + [H], 433

CSC=CCC#N

C-S: [CH3] + N#CCC=C[S], 285
C-S: C[S] + [CH]=CCC#N, 360
C-C: [CH]=CSC + [CH2]C#N, 394
C-C: [CH2]C=CSC + [C]#N, 428
C-H: [CH2]SC=CCC#N + [H], 395
C-H: CS[C]=CCC#N + [H], 434
C-H: CSC=[C]CC#N + [H], 463
C-H: CSC=C[CH]C#N + [H], 323

CNCOc1ccsn1

C-N: [CH3] + [NH]COc1ccsn1, 360
C-N: C[NH] + [CH2]Oc1ccsn1, 371
C-O: [CH2]NC + [O]c1ccsn1, 293
C-O: CNC[O] + [c]1ccsn1, 445
C-H: [CH2]NCOc1ccsn1 + [H], 392
N-H: C[N]COc1ccsn1 + [H], 416
C-H: CN[CH]Oc1ccsn1 + [H], 411
C-H: CNCOc1[c]csn1 + [H], 492
C-H: CNCOc1c[c]sn1 + [H], 489

CN=CC1CC1

C-N: [CH3] + [N]=CC1CC1, 314
C-C: [CH]=NC + [CH]1CC1, 420
C-H: [CH2]N=CC1CC1 + [H], 368
C-H: CN=[C]C1CC1 + [H], 405
C-H: CN=C[C]1CC1 + [H], 420
C-H: CN=CC1[CH]C1 + [H], 456

CC(=O)NCC(C)N

C-C: [CH3] + CC(N)CN[C]=O, 369
C-N: C[C]=O + CC(N)C[NH], 404
C-N: CC([NH])=O + [CH2]C(C)N, 410
C-C: [CH2]NC(C)=O + C[CH]N, 328
C-C: CC(=O)NC[CH]N + [CH3], 346
C-N: C[CH]CNC(C)=O + [NH2], 369
C-H: [CH2]C(=O)NCC(C)N + [H], 412
N-H: CC(=O)[N]CC(C)N + [H], 452
C-H: CC(=O)N[CH]C(C)N + [H], 402
C-H: C[C](N)CNC(C)=O + [H], 383
C-H: [CH2]C(N)CNC(C)=O + [H], 427
N-H: CC(=O)NCC(C)[NH] + [H], 421